**Calculated effects of one substituent (isolated molecules, 298.15 K, machine-learned potential, ±0.5 kcal/mol)**

Bond dissociation enthalpy:

{"substituent": "methylthio", "molecule": "CSc1cccc(C(=O)OCF)c1", "product": "CSc1cccc([C]=O)c1 + [O]CF", "bond_dissociation_enthalpy_kcal_per_mol": 94.8}
{"substituent": "benzyl", "molecule": "O=C(OCF)c1cccc(Cc2ccccc2)c1", "product": "O=[C]c1cccc(Cc2ccccc2)c1 + [O]CF", "bond_dissociation_enthalpy_kcal_per_mol": 94.8}
{"substituent": "cyclopropyl", "molecule": "O=C(OCF)c1cccc(C2CC2)c1", "product": "O=[C]c1cccc(C2CC2)c1 + [O]CF", "bond_dissociation_enthalpy_kcal_per_mol": 93.7}
{"substituent": "formyl", "molecule": "O=Cc1cccc(C(=O)OCF)c1", "product": "O=[C]c1cccc(C=O)c1 + [O]CF", "bond_dissociation_enthalpy_kcal_per_mol": 95.1}
{"substituent": "nitro", "molecule": "O=C(OCF)c1cccc([N+](=O)[O-])c1", "product": "O=[C]c1cccc([N+](=O)[O-])c1 + [O]CF", "bond_dissociation_enthalpy_kcal_per_mol": 95.4}
{"substituent": "acetoxy", "molecule": "CC(=O)Oc1cccc(C(=O)OCF)c1", "product": "CC(=O)Oc1cccc([C]=O)c1 + [O]CF", "bond_dissociation_enthalpy_kcal_per_mol": 95.0}
{"substituent": "carbamoyl", "molecule": "NC(=O)c1cccc(C(=O)OCF)c1", "product": "NC(=O)c1cccc([C]=O)c1 + [O]CF", "bond_dissociation_enthalpy_kcal_per_mol": 95.2}
{"substituent": "fluoro", "molecule": "O=C(OCF)c1cccc(F)c1", "product": "O=[C]c1cccc(F)c1 + [O]CF", "bond_dissociation_enthalpy_kcal_per_mol": 95.0}
{"substituent": "phenyl", "molecule": "O=C(OCF)c1cccc(-c2ccccc2)c1", "product": "O=[C]c1cccc(-c2ccccc2)c1 + [O]CF", "bond_dissociation_enthalpy_kcal_per_mol": 94.9}
{"substituent": "dimethylamino", "molecule": "CN(C)c1cccc(C(=O)OCF)c1", "product": "CN(C)c1cccc([C]=O)c1 + [O]CF", "bond_dissociation_enthalpy_kcal_per_mol": 94.7}
{"substituent": "vinyl", "molecule": "C=Cc1cccc(C(=O)OCF)c1", "product": "C=Cc1cccc([C]=O)c1 + [O]CF", "bond_dissociation_enthalpy_kcal_per_mol": 94.9}
{"substituent": "aminomethyl", "molecule": "NCc1cccc(C(=O)OCF)c1", "product": "NCc1cccc([C]=O)c1 + [O]CF", "bond_dissociation_enthalpy_kcal_per_mol": 94.8}

{"substituent": "isopropyl", "molecule": "CC(C)c1coc(C(F)(F)F)n1", "product": "CC(C)c1[c]oc(C(F)(F)F)n1 + [H]", "bond_dissociation_enthalpy_kcal_per_mol": 122.0}
{"substituent": "vinyl", "molecule": "C=Cc1coc(C(F)(F)F)n1", "product": "C=Cc1[c]oc(C(F)(F)F)n1 + [H]", "bond_dissociation_enthalpy_kcal_per_mol": 122.0}
{"substituent": "carboxy", "molecule": "O=C(O)c1coc(C(F)(F)F)n1", "product": "O=C(O)c1[c]oc(C(F)(F)F)n1 + [H]", "bond_dissociation_enthalpy_kcal_per_mol": 123.3}
{"substituent": "formyl", "molecule": "O=Cc1coc(C(F)(F)F)n1", "product": "O=Cc1[c]oc(C(F)(F)F)n1 + [H]", "bond_dissociation_enthalpy_kcal_per_mol": 123.1}
{"substituent": "methoxy", "molecule": "COc1coc(C(F)(F)F)n1", "product": "COc1[c]oc(C(F)(F)F)n1 + [H]", "bond_dissociation_enthalpy_kcal_per_mol": 123.3}
{"substituent": "phenyl", "molecule": "FC(F)(F)c1nc(-c2ccccc2)co1", "product": "FC(F)(F)c1nc(-c2ccccc2)[c]o1 + [H]", "bond_dissociation_enthalpy_kcal_per_mol": 121.6}
{"substituent": "benzyl", "molecule": "FC(F)(F)c1nc(Cc2ccccc2)co1", "product": "FC(F)(F)c1nc(Cc2ccccc2)[c]o1 + [H]", "bond_dissociation_enthalpy_kcal_per_mol": 122.5}
{"substituent": "aminomethyl", "molecule": "NCc1coc(C(F)(F)F)n1", "product": "NCc1[c]oc(C(F)(F)F)n1 + [H]", "bond_dissociation_enthalpy_kcal_per_mol": 122.1}
{"substituent": "hydroxymethyl", "molecule": "OCc1coc(C(F)(F)F)n1", "product": "OCc1[c]oc(C(F)(F)F)n1 + [H]", "bond_dissociation_enthalpy_kcal_per_mol": 122.4}
{"substituent": "fluoro", "molecule": "Fc1coc(C(F)(F)F)n1", "product": "Fc1[c]oc(C(F)(F)F)n1 + [H]", "bond_dissociation_enthalpy_kcal_per_mol": 124.2}
{"substituent": "amino", "molecule": "Nc1coc(C(F)(F)F)n1", "product": "Nc1[c]oc(C(F)(F)F)n1 + [H]", "bond_dissociation_enthalpy_kcal_per_mol": 118.8}
{"substituent": "carbamoyl", "molecule": "NC(=O)c1coc(C(F)(F)F)n1", "product": "NC(=O)c1[c]oc(C(F)(F)F)n1 + [H]", "bond_dissociation_enthalpy_kcal_per_mol": 123.7}

Proton affinity:

{"substituent": "fluoro", "molecule": "O=C(O)c1ccnc(F)n1", "product": "O=C(O)c1cc[nH+]c(F)n1", "proton_affinity_kcal_per_mol": 197.5}
{"substituent": "dimethylamino", "molecule": "CN(C)c1nccc(C(=O)O)n1", "product": "CN(C)c1nc(C(=O)O)cc[nH+]1", "proton_affinity_kcal_per_mol": 219.6}
{"substituent": "ethyl", "molecule": "CCc1nccc(C(=O)O)n1", "product": "CCc1nc(C(=O)O)cc[nH+]1", "proton_affinity_kcal_per_mol": 212.0}
{"substituent": "cyclopropyl", "molecule": "O=C(O)c1ccnc(C2CC2)n1", "product": "O=C(O)c1cc[nH+]c(C2CC2)n1", "proton_affinity_kcal_per_mol": 211.4}
{"substituent": "acetyl", "molecule": "CC(=O)c1nccc(C(=O)O)n1", "product": "CC(=O)c1nc(C(=O)O)cc[nH+]1", "proton_affinity_kcal_per_mol": 211.4}
{"substituent": "nitro", "molecule": "O=C(O)c1ccnc([N+](=O)[O-])n1", "product": "O=C(O)c1cc[nH+]c([N+](=O)[O-])n1", "proton_affinity_kcal_per_mol": 195.6}
{"substituent": "phenyl", "molecule": "O=C(O)c1ccnc(-c2ccccc2)n1", "product": "O=C(O)c1cc[nH+]c(-c2ccccc2)n1", "proton_affinity_kcal_per_mol": 213.9}
{"substituent": "trifluoromethyl", "molecule": "O=C(O)c1ccnc(C(F)(F)F)n1", "product": "O=C(O)c1cc[nH+]c(C(F)(F)F)n1", "proton_affinity_kcal_per_mol": 198.1}
{"substituent": "acetoxy", "molecule": "CC(=O)Oc1nccc(C(=O)O)n1", "product": "CC(=O)Oc1nc(C(=O)O)cc[nH+]1", "proton_affinity_kcal_per_mol": 211.9}
{"substituent": "carboxy", "molecule": "O=C(O)c1ccnc(C(=O)O)n1", "product": "O=C(O)c1cc[nH+]c(C(=O)O)n1", "proton_affinity_kcal_per_mol": 206.1}
{"substituent": "amino", "molecule": "Nc1nccc(C(=O)O)n1", "product": "Nc1nc(C(=O)O)cc[nH+]1", "proton_affinity_kcal_per_mol": 212.1}
{"substituent": "bromo", "molecule": "O=C(O)c1ccnc(Br)n1", "product": "O=C(O)c1cc[nH+]c(Br)n1", "proton_affinity_kcal_per_mol": 203.1}